Calculated geometry (isolated molecules, Å, at the energy minimum)

**NC[C@@]12NCC[C@@H]1CCN2, C7H15N3**

25
NC[C@@]12NCC[C@@H]1CCN2 C7H15N3
H -0.4588 -2.4589 0.9685
C 0.3288 0.8919 -1.6974
H 1.4477 -3.2621 -0.3164
H -0.1833 2.4762 0.3084
N 1.0740 -2.3486 -0.5323
C -0.0059 1.1266 1.9609
C -0.2818 -0.4660 0.2330
H -2.1222 -0.8569 -0.5543
N -1.1908 -0.6639 -0.9002
C 0.5540 1.7782 0.7084
H 0.8460 0.2176 -2.3791
H 0.5393 1.9197 -1.9912
H -0.5265 1.8231 2.6166
C 0.7376 0.5974 -0.2537
C 0.3464 -1.8036 0.6035
N -0.9390 0.1529 1.3937
H 1.4804 2.3214 0.8855
H -1.5675 0.3975 -2.6860
H -1.7214 1.3810 -1.2176
H -1.2163 -0.5463 2.0713
H 0.8046 0.6564 2.5338
H 1.7476 0.1971 -0.1939
H 1.0431 -1.6471 1.4304
C -1.1586 0.5676 -1.6915
H 0.4226 -2.4513 -1.3005

Rotational constants (GHz): 1.704, 1.430, 1.096

**Cc1ccc(Cc2ccccc2)cn1, C13H13N**

27
Cc1ccc(Cc2ccccc2)cn1 C13H13N
C -0.3630 -2.0443 -0.9584
H 1.8713 4.6764 -0.2107
H 3.3702 4.0545 0.5062
C -1.2217 -2.5322 -1.9339
H 3.0026 3.7240 -1.1786
H -3.2514 -3.0417 -2.4253
C 2.0612 0.3806 0.8594
H -0.4421 -1.0265 2.2886
C -2.2056 -1.8282 0.5629
H -2.5918 -1.5563 1.5372
C -0.1181 1.2851 0.6270
C -3.0716 -2.3142 -0.4142
H -0.8329 -2.8040 -2.9051
C 2.5620 3.8361 -0.1884
C 1.8688 2.5692 0.2147
H -1.1967 1.1933 0.6580
H 2.7294 -0.4419 1.0916
N 2.6509 1.5260 0.5081
C 0.4764 2.4823 0.2651
C -2.5817 -2.6669 -1.6646
C 0.0954 -1.1349 1.3446
H 0.6918 -1.9297 -1.1750
H 0.9075 -1.8424 1.5226
H -4.1256 -2.4146 -0.1958
C -0.8454 -1.6879 0.3026
C 0.6859 0.1926 0.9423
H -0.1259 3.3456 0.0192

Rotational constants (GHz): 1.800, 0.336, 0.332

**C=C(C)[C@H]1CC[C@@H](CCl)C1=O, C9H13ClO**

24
C=C(C)[C@H]1CC[C@@H](CCl)C1=O C9H13ClO
H -1.5780 -2.2559 -2.1351
H 0.0853 -2.4303 -1.6148
H -1.2560 2.1946 -0.6191
H 2.3144 -0.0984 1.3710
C -0.7777 0.1135 -0.8535
H 1.4817 2.1431 -0.5184
C -1.5800 -1.4456 0.9428
C 0.0442 1.5154 0.9590
Cl 3.1750 2.0356 1.8195
H -1.8225 -2.4415 1.2863
H 0.0678 2.5051 1.4076
H 0.0223 0.7825 1.7672
C 1.2507 1.2460 0.0661
H -1.7302 -0.6358 1.6412
H -2.0936 1.1768 0.5423
O 1.4617 -0.4200 -1.6859
H -1.1958 -3.3410 -0.7902
C -1.1514 1.3141 0.0172
C -0.9432 -2.3920 -1.2576
H 3.2784 0.5254 0.0190
C 0.7509 0.2127 -0.9445
H -1.1817 0.1795 -1.8656
C -1.1331 -1.2534 -0.3005
C 2.5110 0.7695 0.7462

Rotational constants (GHz): 1.740, 0.538, 0.493

**NC(=O)[C@H]1C[C@H](CO)C(=O)O1, C6H9NO4**

20
NC(=O)[C@H]1C[C@H](CO)C(=O)O1 C6H9NO4
C 0.3776 -0.1249 -1.2512
C 0.8560 0.3738 0.0959
N -1.7302 -2.3107 0.2045
C -0.4125 0.9547 0.7054
H 1.7104 2.1814 -0.6842
H -1.5383 -2.3321 -0.7796
C 2.0257 1.3350 -0.0630
H -0.4659 0.8816 1.7870
O 1.0333 -0.3875 -2.2200
O -0.9776 -0.2371 -1.2533
H 2.3104 1.7249 0.9126
H 2.8888 0.2918 -1.4277
H -2.0060 -3.1477 0.6843
H 1.1952 -0.5015 0.6568
H -0.5286 1.9980 0.4102
O -2.1495 -1.0245 2.0284
O 3.1615 0.7001 -0.5984
H -2.4261 0.6520 -0.1143
C -1.8266 -1.1363 0.8627
C -1.4979 0.1088 0.0440

Rotational constants (GHz): 2.131, 0.735, 0.638

**COC(=O)C1(N)CC1, C5H9NO2**

17
COC(=O)C1(N)CC1 C5H9NO2
H -0.3525 -1.9642 0.5909
H 1.0792 0.6147 -2.3902
H -0.2545 -0.2544 -2.6715
C 0.4142 -0.3892 -0.7779
C 0.3209 -1.7947 -0.2334
H -1.3698 1.2189 2.8831
C -0.4204 0.6673 -0.1375
H -2.3637 1.5009 1.4261
H 2.4311 -1.2116 -0.5485
H -0.9081 2.4710 1.6960
C -1.3564 1.4908 1.8339
O -0.9145 1.5900 -0.7378
H 1.6983 -0.6042 1.0231
H 0.3814 -2.5693 -0.9810
O -0.5670 0.4875 1.1870
N 0.6342 -0.2716 -2.1874
C 1.5474 -0.9819 0.0251

Rotational constants (GHz): 3.616, 1.657, 1.265

**FC(F)(F)Cc1ccncc1, C7H6F3N**

17
FC(F)(F)Cc1ccncc1 C7H6F3N
C -0.8005 -1.1745 -0.1553
C 1.0333 1.1058 -1.7741
F 1.0395 2.0352 -2.7372
C 0.1109 0.4079 1.3690
H -1.1486 -1.4639 -1.1372
N -0.4154 -1.8099 2.1300
C -0.8263 -2.0883 0.8910
H -1.1980 -3.0914 0.7276
F 1.2421 -0.0767 -2.3612
C 0.0454 -0.5761 2.3477
F 2.0813 1.3481 -0.9806
H -1.0619 0.9706 -1.7423
H 0.3757 -0.3633 3.3560
C -0.3241 0.1100 0.0825
H -0.3781 2.1417 -0.6130
H 0.4948 1.3893 1.6111
C -0.2700 1.1355 -1.0140

Rotational constants (GHz): 2.698, 0.655, 0.601